Relaxed molecules: calculated positions (Å); atoms in the order of the SMILES, hydrogens last

atom x y z
C1 1.267 1.368 1.852
C2 0.841 -0.084 2.033
C3 1.643 -0.770 3.132
C4 0.970 -0.838 0.733
C5 0.051 -1.965 0.411
C6 -0.108 -0.640 -0.312
C7 0.304 -0.560 -1.713
C8 -0.146 0.266 -2.665
S9 -1.365 1.503 -2.420
C10 -2.892 0.614 -2.491
O11 -1.251 2.044 -1.095
O12 -1.310 2.371 -3.559
H13 0.682 1.855 1.072
H14 1.143 1.927 2.779
H15 2.320 1.420 1.570
H16 -0.218 -0.102 2.314
H17 2.706 -0.761 2.887
H18 1.516 -0.256 4.085
H19 1.334 -1.807 3.258
H20 1.981 -0.918 0.349
H21 0.429 -2.801 -0.160
H22 -0.715 -2.213 1.133
H23 -0.925 -0.006 -0.004
H24 1.082 -1.259 -2.008
H25 0.235 0.240 -3.677
H26 -2.984 0.142 -3.464
H27 -2.909 -0.123 -1.691
H28 -3.676 1.354 -2.347

Bonds of each atom but hydrogen, with their lengths:
C1: C2 1.524, H13 1.090, H14 1.090, H15 1.091
C2: C1 1.524, C3 1.524, C4 1.508, H16 1.096
C3: C2 1.524, H17 1.091, H18 1.090, H19 1.089
C4: C2 1.508, C5 1.489, C6 1.514, H20 1.084
C5: C4 1.489, C6 1.518, H21 1.081, H22 1.081
C6: C4 1.514, C5 1.518, C7 1.463, H23 1.079
C7: C6 1.463, C8 1.338, H24 1.087
C8: C7 1.338, S9 1.754, H25 1.082
S9: C8 1.754, C10 1.768, O11 1.436, O12 1.433
C10: S9 1.768, H26 1.085, H27 1.088, H28 1.088
O11: S9 1.436
O12: S9 1.433

Double bonds: C7=C8, S9=O11, S9=O12

SMILES: CC(C)[C@H]1C[C@@H]1/C=C\S(C)(=O)=O


atom x y z
C1 -0.083 3.074 3.281
O2 -0.209 1.667 3.311
C3 0.164 0.995 2.187
C4 0.629 1.600 1.025
C5 0.985 0.805 -0.067
C6 0.887 -0.580 -0.024
C7 1.228 -1.427 -1.221
C8 -0.014 -1.984 -1.916
C9 -0.999 -0.931 -2.377
N10 -2.167 -1.515 -2.920
Cl11 -0.140 0.187 -3.583
C12 0.416 -1.165 1.157
C13 0.059 -0.396 2.249
H14 -0.417 3.426 4.253
H15 -0.710 3.511 2.503
H16 0.953 3.374 3.122
H17 0.722 2.672 0.950
H18 1.336 1.284 -0.972
H19 1.850 -2.268 -0.911
H20 1.809 -0.840 -1.931
H21 0.279 -2.592 -2.776
H22 -0.564 -2.629 -1.227
H23 -1.263 -0.253 -1.571
H24 -2.833 -0.817 -3.217
H25 -1.952 -2.109 -3.710
H26 0.333 -2.243 1.221
H27 -0.298 -0.848 3.164

Bonds of each atom but hydrogen, with their lengths:
C1: O2 1.413, H14 1.086, H15 1.091, H16 1.090
O2: C1 1.413, C3 1.362
C3: O2 1.362, C4 1.390, C13 1.396
C4: C3 1.390, C5 1.397, H17 1.079
C5: C4 1.397, C6 1.389, H18 1.082
C6: C5 1.389, C7 1.505, C12 1.400
C7: C6 1.505, C8 1.528, H19 1.091, H20 1.089
C8: C7 1.528, C9 1.514, H21 1.093, H22 1.092
C9: C8 1.514, N10 1.414, Cl11 1.855, H23 1.086
N10: C9 1.414, H24 1.009, H25 1.012
Cl11: C9 1.855
C12: C6 1.400, C13 1.382, H26 1.083
C13: C3 1.396, C12 1.382, H27 1.081

Aromatic bonds: C3:C4, C3:C13, C4:C5, C5:C6, C6:C12, C12:C13

SMILES: COc1ccc(CC[C@H](N)Cl)cc1


atom x y z
C1 -0.830 1.705 0.433
C2 -0.119 0.926 -0.383
P3 0.288 -0.727 0.112
O4 -0.201 -1.133 1.425
O5 -0.218 -1.675 -1.068
O6 1.854 -0.732 -0.119
H7 -1.103 2.712 0.151
H8 -1.149 1.341 1.400
H9 0.210 1.271 -1.354
H10 -1.007 -2.152 -0.797
H11 2.274 -1.535 0.202

Bonds of each atom but hydrogen, with their lengths:
C1: C2 1.333, H7 1.081, H8 1.081
C2: C1 1.333, P3 1.773, H9 1.082
P3: C2 1.773, O4 1.459, O5 1.596, O6 1.583
O4: P3 1.459
O5: P3 1.596, H10 0.961
O6: P3 1.583, H11 0.961

Double bonds: C1=C2, P3=O4

SMILES: C=CP(=O)(O)O


atom x y z
C1 -3.151 -0.956 2.638
C2 -2.242 -0.233 1.693
O3 -2.098 0.960 1.635
O4 -1.578 -1.102 0.898
C5 -0.672 -0.513 -0.058
C6 -0.499 -1.557 -1.137
O7 -1.714 -1.852 -1.792
C8 0.642 -0.150 0.625
C9 1.514 0.686 -0.270
C10 2.652 0.173 -0.883
C11 3.403 0.994 -1.717
N12 3.098 2.267 -1.975
C13 2.003 2.752 -1.384
C14 1.190 2.014 -0.536
H15 -3.848 -1.579 2.081
H16 -3.693 -0.235 3.239
H17 -2.563 -1.611 3.279
H18 -1.146 0.378 -0.470
H19 0.182 -1.175 -1.894
H20 -0.056 -2.456 -0.697
H21 -2.325 -2.172 -1.125
H22 1.160 -1.065 0.917
H23 0.410 0.413 1.528
H24 2.958 -0.851 -0.714
H25 4.293 0.611 -2.199
H26 1.767 3.787 -1.600
H27 0.317 2.469 -0.082

Bonds of each atom but hydrogen, with their lengths:
C1: C2 1.497, H15 1.088, H16 1.084, H17 1.089
C2: C1 1.497, O3 1.203, O4 1.352
O3: C2 1.203
O4: C2 1.352, C5 1.443
C5: O4 1.443, C6 1.511, C8 1.525, H18 1.090
C6: C5 1.511, O7 1.411, H19 1.088, H20 1.095
O7: C6 1.411, H21 0.959
C8: C5 1.525, C9 1.503, H22 1.091, H23 1.089
C9: C8 1.503, C10 1.391, C14 1.393
C10: C9 1.391, C11 1.391, H24 1.082
C11: C10 1.391, N12 1.334, H25 1.082
N12: C11 1.334, C13 1.335
C13: N12 1.335, C14 1.387, H26 1.083
C14: C9 1.393, C13 1.387, H27 1.084

Double bond: C2=O3
Aromatic bonds: C9:C10, C9:C14, C10:C11, C11:N12, N12:C13, C13:C14

SMILES: CC(=O)O[C@H](CO)Cc1ccncc1